Geometry and vibrations of Cc1cccc(S(C)(=O)=O)n1, C7H9NO2S, computed (isolated molecules, Å, at the energy minimum):

20
Cc1cccc(S(C)(=O)=O)n1 C7H9NO2S
C -2.3891 -0.9219 -1.2965
C -0.9431 -0.5680 -1.1327
C 0.0230 -0.9652 -2.0600
C 1.3541 -0.6383 -1.8498
C 1.6986 0.0840 -0.7136
C 0.6620 0.4431 0.1319
S 1.0204 1.4431 1.5661
C 0.1336 0.6238 2.8496
O 0.4354 2.7352 1.3730
O 2.4275 1.3217 1.8184
N -0.6191 0.1391 -0.0446
H -3.0081 -0.0486 -1.1051
H -2.6691 -1.6896 -0.5754
H -2.5944 -1.2969 -2.2962
H -0.2747 -1.5281 -2.9330
H 2.1124 -0.9440 -2.5564
H 2.7137 0.3629 -0.4771
H -0.9168 0.5974 2.5787
H 0.5399 -0.3748 2.9810
H 0.2937 1.2251 3.7416

Harmonic vibrations (cm^-1): 38, 54, 111, 151, 200, 201, 271, 291, 296, 352, 414, 439, 497, 538, 558, 592, 686, 745, 779, 812, 878, 932, 975, 981, 1004, 1016, 1024, 1064, 1109, 1157, 1176, 1208, 1283, 1287, 1347, 1375, 1416, 1440, 1455, 1467, 1486, 1490, 1501, 1610, 1638, 3051, 3066, 3124, 3147, 3170, 3188, 3193, 3208, 3229
Zero-point energy: 96.8 kcal/mol
Entropy at 298.15 K (vibrations below 60 cm^-1 counted as 60): 429.7 J/(mol K)
Rotational constants (GHz): 1.887, 0.703, 0.577